Acidities of C=C(C)NC(=S)NCC(C)=O (computed, gas phase, 298.15 K, from a machine-learned potential, ±2 kJ/mol):

ion formed: atom; deprotonation enthalpy (kJ/mol)
- C=C(C)NC(=S)[N-]CC(C)=O: N; 1406.4
- C=C(C)[N-]C(=S)NCC(C)=O: N; 1417.5
- C=C(C)NC(=S)N[CH-]C(C)=O: C; 1429.6
- C=C(C)NC(=S)NCC([CH2-])=O: C; 1443.1